Reaction energies (computed, isolated molecules, 298.15 K, ±0.019 to 0.04 eV)

reaction	heat of reaction (eV)	Gibbs energy of reaction (eV)
N#Cc1ccc2cc(C=O)oc2c1 + ClCl → N#Cc1ccc2c(Cl)c(C=O)oc2c1 + Cl	-1.080	-1.059
CC(=O)OOC(=O)COC(F)(F)F + ClCl → O=C(CCl)OOC(=O)COC(F)(F)F + Cl	-0.912	-0.860
CC(=O)OC=CBr + O → CC(=O)O + OC=CBr	-0.132	-0.174
O=C(C=CCc1ccccc1)CCO + O → OCCC(O)(O)C=CCc1ccccc1	-0.114	0.396
CC(CCCN)C(=O)N=[N+]=[N-] + ClCl → CC(CC(Cl)CN)C(=O)N=[N+]=[N-] + Cl	-1.451	-1.400
CCOCC + C → CC + CCOC	0.250	0.203
COCc1cccc(CB(O)O)c1 + C → CB(O)O + COCc1cccc(C)c1	0.125	-0.032
C=CC(F)S(C)=O + BrBr → CS(=O)C(F)C(Br)CBr	-1.187	-0.695
O=C1C=CC=CC1CCl + BrBr → O=C1C(CCl)C=CC(Br)C1Br	-0.878	-0.379
C#Cc1cccc(CCCC)c1 + O[N+](=O)[O-] → C#Cc1ccc([N+](=O)[O-])c(CCCC)c1 + O	-1.198	-1.130
CSC1CCCC1c1ccccc1 + O[N+](=O)[O-] → CSC1CCCC1c1ccccc1[N+](=O)[O-] + O	-1.209	-1.133
CC(=O)NN1CC(C#N)CC1=O + O → CC(=O)O + N#CC1CC(=O)N(N)C1	0.079	0.002